Geometry and vibrations (calculated, gas phase, Å, at the energy minimum):

**COC(=O)[C@@H]1CCc2ncncc2[C@H](/N=C/c2cccc(Br)c2)C1, C18H18BrN3O2**

42
C18H18BrN3O2
H -1.8854 3.9833 -0.7187
C 2.7484 -5.0597 1.9425
C 1.0511 -0.1939 -2.7429
C -1.5863 2.0871 0.2076
H 3.0636 -6.0441 2.2546
C 1.7472 -4.8978 0.9855
H 1.2991 1.5608 -5.4431
C -1.4841 3.0096 -1.0005
C 0.3110 0.4508 -0.3997
H -0.0020 4.0923 -2.1335
H 2.0580 -0.3229 1.2732
C -4.3706 1.5648 2.5551
H 1.2119 -1.2110 -2.4132
N 0.6869 2.3367 -3.6413
C -1.1733 0.6321 -0.0460
H -0.9551 2.4743 1.0132
C -3.0060 2.0773 0.7307
H 0.5681 -3.4945 -0.1468
C 0.6026 0.7687 -1.8477
H 0.6216 3.3479 -0.6655
H 0.9024 1.1307 0.2341
O -3.9860 2.3749 0.0971
C -0.0545 3.2002 -1.5138
C 0.4337 2.0604 -2.3582
C 1.3453 -3.6318 0.5906
O -3.0501 1.6610 2.0080
H -1.7861 0.1982 -0.8392
N 0.6537 -0.9325 -0.1193
H -2.1229 2.6361 -1.8020
C 2.9493 -2.6554 2.1109
H -4.8509 2.5395 2.5544
H 3.4208 -1.7883 2.5531
H -1.3606 0.0610 0.8636
C 1.9475 -2.5038 1.1535
H 1.2836 -5.7721 0.5514
C 3.3375 -3.9321 2.4943
Br 4.6928 -4.1311 3.7935
C 1.1020 1.3267 -4.4054
H -4.2404 1.2013 3.5676
N 1.3022 0.0686 -4.0293
C 1.5448 -1.1459 0.7608
H -4.9709 0.8726 1.9707

Frequencies (harmonic, cm-1): 11, 26, 31, 40, 44, 79, 91, 102, 128, 139, 146, 157, 176, 204, 225, 245, 260, 276, 300, 315, 334, 354, 358, 398, 408, 436, 458, 471, 514, 521, 546, 567, 610, 655, 662, 696, 711, 730, 770, 784, 796, 806, 838, 855, 895, 898, 913, 934, 938, 952, 964, 994, 1007, 1013, 1014, 1027, 1046, 1070, 1086, 1090, 1093, 1119, 1120, 1157, 1173, 1181, 1186, 1188, 1198, 1210, 1225, 1239, 1259, 1274, 1284, 1302, 1312, 1323, 1336, 1343, 1351, 1358, 1376, 1382, 1406, 1417, 1434, 1452, 1479, 1481, 1488, 1493, 1496, 1502, 1509, 1514, 1602, 1614, 1622, 1641, 1703, 1794, 2937, 3007, 3021, 3030, 3044, 3054, 3066, 3098, 3101, 3117, 3148, 3181, 3188, 3191, 3193, 3196, 3211, 3216
Zero-point energy: 9.098 eV
Entropy at 298.15 K (vibrations below 60 cm^-1 counted as 60): 648.3 J/(mol K)
Rotational constants (GHz): 0.265, 0.076, 0.064

**COC(=O)[C@@H]1CCc2ncncc2C1, C10H12N2O2**

26
C10H12N2O2
H 3.3870 3.7052 -1.6227
C -2.7531 -3.3444 0.8094
H -3.7305 -2.8696 0.7981
H -0.7483 1.1002 1.3352
N 2.7362 1.8330 -1.0858
C 2.5480 3.1390 -1.2412
H -2.4530 -3.5145 1.8399
O -2.2336 -0.9241 1.6584
C -1.6233 -1.3052 0.6917
H -2.7714 -4.2751 0.2550
C 0.4875 1.7347 -0.2935
H -0.6744 -0.7186 -1.1035
H 0.9776 -0.7676 1.4457
N 1.4352 3.8272 -0.9809
H 1.9059 -0.7895 -1.4627
O -1.7926 -2.5179 0.1414
C 0.4188 3.1068 -0.5109
C 0.8315 -1.0157 0.3915
H 2.9007 -0.5241 -0.0511
C -0.6833 0.9644 0.2539
C 1.9057 -0.3533 -0.4602
C 1.7024 1.1274 -0.6088
C -0.5572 -0.5242 -0.0346
H 0.8947 -2.0988 0.2956
H -1.6120 1.3590 -0.1603
H -0.4984 3.6458 -0.2996

Frequencies (harmonic, cm-1): 24, 52, 100, 121, 150, 158, 221, 264, 266, 284, 353, 364, 417, 462, 509, 535, 591, 628, 713, 745, 758, 785, 843, 872, 905, 926, 960, 969, 1008, 1025, 1055, 1091, 1121, 1150, 1167, 1186, 1197, 1205, 1214, 1226, 1249, 1272, 1280, 1294, 1326, 1357, 1376, 1384, 1418, 1439, 1474, 1480, 1484, 1493, 1496, 1506, 1509, 1605, 1628, 1792, 3034, 3039, 3046, 3053, 3066, 3090, 3100, 3105, 3149, 3154, 3182, 3191
Zero-point energy: 5.808 eV
Entropy at 298.15 K (vibrations below 60 cm^-1 counted as 60): 458.4 J/(mol K)
Rotational constants (GHz): 2.078, 0.352, 0.313

**COC(=O)[C@@H]1CN(C(C)(C)C)Cc2cc(C(N)=O)ncc21, C15H21N3O3**

42
C15H21N3O3
H 1.9652 1.4510 2.7257
H -0.3509 2.4393 -1.1352
H -3.1746 -5.9624 1.5791
O 0.5752 1.1575 -3.0691
C 1.3357 2.3093 0.8138
C 0.1169 0.2446 -2.4301
C 0.4957 3.3710 1.5303
H 1.3938 3.3467 -1.1160
H 1.7670 -2.2872 -3.5021
H 3.1132 2.5573 1.9884
H -0.5590 0.7552 2.1005
O -1.7522 -4.3381 2.8894
C -0.9977 0.4217 -1.4083
H 2.9231 0.9305 1.3269
H -1.4926 1.8785 0.0984
H 1.1454 4.1423 1.9435
N 0.5135 1.1827 0.3047
C -0.7770 -0.8544 0.7358
C -1.8465 -2.9858 0.9321
C -0.6225 1.5945 -0.5118
H -0.7277 -2.1025 2.5111
N -2.3310 -2.9346 -0.3167
H -3.2147 -4.9263 0.1638
C 0.0493 0.2571 1.3259
H 1.2531 -0.8939 -4.4977
H -0.2018 3.8555 0.8476
N -2.9309 -5.1122 1.1088
C 2.0702 2.9363 -0.3695
C -1.0785 -1.9819 1.4953
O 0.5113 -1.0250 -2.5614
H -1.8920 0.6772 -1.9843
C 2.3916 1.7699 1.7757
H 2.7048 3.7486 -0.0152
H 2.6935 2.1890 -0.8586
C -2.1644 -4.2071 1.7500
C 1.5663 -1.2224 -3.5104
H -0.0727 2.9398 2.3552
H 0.9021 -0.1933 1.8286
C -1.2704 -0.7893 -0.5622
C -2.0403 -1.8537 -1.0316
H 2.4467 -0.6607 -3.2100
H -2.4365 -1.8248 -2.0404

Frequencies (harmonic, cm-1): 26, 41, 46, 53, 70, 83, 109, 131, 152, 172, 181, 201, 224, 243, 248, 256, 269, 284, 306, 328, 335, 350, 367, 382, 406, 431, 456, 466, 491, 504, 528, 534, 574, 614, 628, 645, 654, 730, 742, 754, 794, 810, 830, 872, 920, 929, 933, 942, 945, 954, 961, 998, 1014, 1024, 1045, 1048, 1074, 1095, 1101, 1132, 1177, 1185, 1213, 1218, 1234, 1241, 1254, 1264, 1276, 1282, 1292, 1301, 1310, 1332, 1347, 1366, 1386, 1399, 1407, 1412, 1430, 1456, 1477, 1482, 1485, 1489, 1494, 1496, 1507, 1509, 1513, 1518, 1520, 1528, 1598, 1617, 1655, 1762, 1787, 2917, 2957, 3034, 3038, 3042, 3045, 3066, 3106, 3109, 3114, 3117, 3121, 3124, 3131, 3149, 3157, 3157, 3182, 3199, 3596, 3746
Zero-point energy: 9.594 eV
Entropy at 298.15 K (vibrations below 60 cm^-1 counted as 60): 618.8 J/(mol K)
Rotational constants (GHz): 0.474, 0.202, 0.160

**COC(=O)[C@@H]1CN(CO)CC[C@@H]1C(=O)[C@H]1C[C@H]1OC, C13H21NO5**

40
C13H21NO5
C 1.1901 -2.1847 -0.2858
H 1.1347 -3.2776 1.6558
H 0.6325 3.0424 0.6826
C -0.7078 0.0576 0.1769
H 3.1222 -3.0266 3.2039
H -2.4030 1.1001 1.0248
C -2.0217 3.5422 0.3996
C -1.3521 1.2818 0.8196
C 0.9137 1.6363 -0.9290
C -1.4550 -0.3627 -1.0712
H -3.5578 2.9676 -0.5836
H -1.8338 3.7635 1.4582
C 1.5562 -0.7936 -0.7264
C 0.1572 2.7817 -0.2784
H -3.2099 -1.8212 -2.3358
O -3.3987 3.2764 0.3124
H 0.1849 -2.4990 -0.5259
H 0.5302 1.4705 -1.9357
C 1.7515 -2.6442 1.0253
H 2.0459 -4.2344 -0.5088
O -2.7787 -0.4163 -0.8671
C 3.5395 -2.3302 2.4715
H 1.2425 0.4914 0.8575
O 2.5095 -0.5831 -1.4394
H 1.9691 1.8860 -1.0185
H -0.7877 -0.7747 0.8820
O 2.5118 -1.7106 1.7214
C -3.5373 -0.8390 -2.0058
H -3.4140 -0.1318 -2.8221
H 4.2249 -2.8723 1.8170
N -1.2428 2.4227 -0.0780
H 0.1976 3.6656 -0.9155
H 3.2483 -2.8497 -0.5833
C 0.7635 0.3528 -0.1215
H -4.5686 -0.8680 -1.6739
H -1.7414 4.4154 -0.1953
C 2.2848 -3.2132 -0.2557
H 4.0761 -1.5415 2.9895
O -0.9348 -0.6656 -2.1164
H -0.8415 1.4859 1.7752

Frequencies (harmonic, cm-1): 20, 31, 51, 60, 81, 90, 93, 119, 130, 137, 160, 170, 196, 205, 226, 257, 275, 296, 300, 314, 356, 376, 407, 421, 435, 484, 491, 524, 565, 601, 625, 657, 737, 785, 806, 815, 831, 847, 866, 898, 967, 979, 994, 1003, 1019, 1046, 1050, 1056, 1065, 1072, 1099, 1104, 1113, 1131, 1148, 1155, 1170, 1179, 1185, 1188, 1203, 1216, 1219, 1236, 1251, 1258, 1264, 1272, 1290, 1313, 1339, 1347, 1371, 1385, 1390, 1396, 1404, 1412, 1420, 1453, 1475, 1479, 1493, 1494, 1497, 1500, 1501, 1509, 1514, 1515, 1533, 1766, 1785, 2920, 2934, 2982, 2996, 3010, 3044, 3045, 3064, 3068, 3074, 3081, 3113, 3124, 3137, 3146, 3148, 3148, 3180, 3189, 3246, 3818
Zero-point energy: 9.263 eV
Entropy at 298.15 K (vibrations below 60 cm^-1 counted as 60): 606.7 J/(mol K)
Rotational constants (GHz): 0.593, 0.234, 0.204

**COC(=O)[C@@H]1CN[C@@H](Br)C[C@@H]1CNB(O)O, C8H16BBrN2O4**

32
C8H16BBrN2O4
N -0.9329 1.8141 -0.7622
H 2.9717 2.2220 0.8047
H -3.5159 1.8267 -2.6903
C -0.1091 -1.8385 1.6178
H 0.7229 -3.7145 1.4155
C 0.5729 -1.6668 -1.1827
C -0.2897 -0.5816 -0.5521
C 2.3971 2.2122 1.7275
H 0.2339 -1.7939 2.6504
C 1.3346 0.1951 1.1982
H -0.5799 2.2628 0.0647
O 2.4191 -0.3133 1.0792
C -0.1149 0.7450 -1.2888
H 0.2935 -1.8127 -2.2246
O -2.8549 3.2161 -0.6281
H -0.3767 0.5923 -2.3353
H 2.1051 3.2171 2.0091
H 2.9912 1.7487 2.5102
H -1.1687 -2.1217 1.6191
B -2.1878 2.1934 -1.2685
H 0.9387 1.0405 -1.2646
O 1.1716 1.4928 1.5416
O -2.6686 1.5215 -2.3720
N 0.6869 -2.8358 0.9238
H -0.7633 0.1794 1.3969
H 1.0893 -3.7624 -0.8563
C 0.4707 -2.9786 -0.4385
C -0.0029 -0.4652 0.9577
Br -1.4127 -3.7739 -0.8672
H -3.7091 3.4298 -0.9981
H 1.6256 -1.3721 -1.1427
H -1.3377 -0.8782 -0.6446

Frequencies (harmonic, cm-1): 24, 32, 45, 63, 66, 91, 100, 124, 156, 188, 199, 234, 254, 262, 288, 297, 321, 349, 377, 440, 448, 466, 486, 504, 558, 563, 596, 637, 658, 709, 770, 808, 822, 868, 879, 909, 942, 955, 969, 1016, 1028, 1051, 1074, 1094, 1110, 1134, 1172, 1180, 1185, 1199, 1206, 1222, 1247, 1266, 1286, 1301, 1316, 1342, 1364, 1376, 1392, 1408, 1432, 1436, 1450, 1474, 1479, 1495, 1504, 1506, 1508, 1524, 1570, 1797, 2993, 3016, 3035, 3052, 3065, 3091, 3096, 3098, 3112, 3148, 3164, 3179, 3590, 3638, 3913, 3918
Zero-point energy: 7.173 eV
Entropy at 298.15 K (vibrations below 60 cm^-1 counted as 60): 570.7 J/(mol K)
Rotational constants (GHz): 0.457, 0.273, 0.187